Calculated reaction thermochemistry (gas phase, 298.15 K, ±0.03 eV)

reaction: type, reaction enthalpy (eV)
- O=C(O)C1C(=O)NC1O -> O=C(O)C1C(=O)NC1=O + [H][H]: loss of hydrogen from the alcohol, 0.538
- O=C(O)C1C(=O)NC1O + ClCl -> O=C(O)C1C(=O)NC1(O)Cl + Cl: chlorination of a saturated carbon, -1.292
- O=C(O)C1C(=O)NC1O + CO -> COC(=O)C1C(=O)NC1O + O: esterification with methanol, -0.248
- O=C(O)C1C(=O)NC1O + C -> CC1C(=O)NC1O + O=CO: exchange of groups with methane, 0.375
- O=C(O)C1C(=O)NC1O + ClCl -> O=C(O)C1(Cl)C(=O)NC1O + Cl: chlorination of a saturated carbon, -1.028
- O=C(O)C1C(=O)NC1O + CN -> CNC(=O)C1C(=O)NC1O + O: condensation of the acid with methylamine, -0.444
- O=C(O)C1C(=O)NC1O -> O=C1CC(O)N1 + O=C=O: loss of carbon dioxide, -0.245
- O=C(O)C1C(=O)NC1O -> O=C(O)C1=CNC1=O + O: loss of water, 1.341